Vibrations of COC(C)(CSC)OC, C6H14O2S, computed (gas phase, harmonic)

Harmonic vibrations (cm^-1): 44, 98, 103, 123, 159, 169, 190, 198, 228, 261, 293, 314, 362, 395, 424, 533, 618, 721, 742, 814, 839, 901, 952, 982, 997, 1094, 1098, 1126, 1155, 1182, 1186, 1209, 1226, 1257, 1312, 1319, 1356, 1415, 1450, 1466, 1470, 1474, 1490, 1497, 1499, 1508, 1511, 1522, 1527, 3028, 3029, 3048, 3061, 3064, 3098, 3099, 3123, 3137, 3140, 3141, 3144, 3160, 3164
Zero-point energy: 124.7 kcal/mol
Entropy at 298.15 K (vibrations below 60 cm^-1 counted as 60): 446.8 J/(mol K)
Rotational constants (GHz): 1.927, 0.929, 0.863